**Computed reaction thermochemistry (gas phase, 298.15 K, ±4 kJ/mol)**

reaction,reaction enthalpy (kJ/mol),Gibbs energy of reaction (kJ/mol)
CCC(C)(C)c1cccc2n[nH]cc12 + COC=O (methyl formate) ⇌ COC(=O)CC(C)(C)c1cccc2n[nH]cc12 + C (methane),-39,-28
CO (methanol) + Cn1nnnc1OC(N)CC(=O)O ⇌ COC(=O)CC(N)Oc1nnnn1C + O (water),-30,-25